Electron affinities of radicals (calculated, gas phase, 298.15 K, ±0.5 kcal/mol)

radical	anion	electron affinity (kcal/mol)
CC(C)C[N]C(=O)OCF	CC(C)C[N-]C(=O)OCF	69.8
CC(C)C[N]C(=O)OCCl	CC(C)C[N-]C(=O)OCCl	72.8